## Conformers (calculated, gas phase, atoms numbered as in the SMILES, hydrogens last, ±0.1 kcal/mol)

### CS(=O)(=O)[C@H]1CCN([N+](=O)[O-])C(=O)C1

conformer: shape | relative energy (kcal/mol)
- 1: C1-S2-C5-C6 175°; C7-N8-N9-O10 -14° | 0.00
- 2: C1-S2-C5-C6 166°; C7-N8-N9-O10 13° | 0.46
- 3: C1-S2-C5-C6 -62°; C7-N8-N9-O10 -14° | 1.28
- 4: C1-S2-C5-C6 179°; C7-N8-N9-O10 -16° | 1.78

### CS(=O)(=O)N1CC[C@H](C#N)CC1=O

- 1: C1-S2-N5-C6 110° | 0.00
- 2: C1-S2-N5-C6 132° | 0.49
- 3: C1-S2-N5-C6 -133° | 1.14
- 4: C1-S2-N5-C6 129° | 1.70